Conformers, computed (gas phase, atoms numbered as in the SMILES, hydrogens last, from a machine-learned potential, ±0.4 kJ/mol):

**O=[N+]([O-])/C(Cc1ccc(Cl)cc1)=N\O**

conformer,shape,ΔE (kJ/mol)
1,O1-N2-C4-C5 -66°; N2-C4-C5-C6 -58°; C4-C5-C6-C7 -82°; C4-N13-O14-H21 -179°,0.0
2,O1-N2-C4-C5 -82°; N2-C4-C5-C6 180°; C4-C5-C6-C7 -83°; C4-N13-O14-H21 180°,4.8
3,O1-N2-C4-C5 -101°; N2-C4-C5-C6 -118°; C4-C5-C6-C7 58°; C4-N13-O14-H21 178°,10.4

**O=[N+]([O-])C/C(=N/O)B(O)O**

conformer,shape,ΔE (kJ/mol)
1,O1-N2-C4-C5 -12°; N2-C4-C5-N6 116°; C5-N6-O7-H13 178°; C4-C5-B8-O9 -11°; C5-B8-O9-H14 178°; hydrogen bond O10-H···O7 1.97 Å,0.0
2,O1-N2-C4-C5 -106°; N2-C4-C5-N6 106°; C5-N6-O7-H13 -179°; C4-C5-B8-O9 19°; C5-B8-O9-H14 13°; hydrogen bond O9-H···O3 1.91 Å; hydrogen bond O10-H···O7 1.96 Å,9.9
3,O1-N2-C4-C5 -109°; N2-C4-C5-N6 110°; C5-N6-O7-H13 -4°; C4-C5-B8-O9 -163°; C5-B8-O9-H14 -178°; hydrogen bond O7-H···O9 1.81 Å; hydrogen bond O10-H···O3 1.85 Å,14.3

**O=[N+]([O-])C/C(=N\O)Oc1ccccc1**

conformer,shape,ΔE (kJ/mol)
1,O1-N2-C4-C5 168°; N2-C4-C5-N6 103°; C5-N6-O7-H17 -178°; C4-C5-O8-C9 165°; C5-O8-C9-C10 -67°,0.0
2,O1-N2-C4-C5 -11°; N2-C4-C5-N6 -86°; C5-N6-O7-H17 178°; C4-C5-O8-C9 -166°; C5-O8-C9-C10 -113°,0.0
3,O1-N2-C4-C5 -166°; N2-C4-C5-N6 81°; C5-N6-O7-H17 -178°; C4-C5-O8-C9 170°; C5-O8-C9-C10 110°,0.2
4,O1-N2-C4-C5 -156°; N2-C4-C5-N6 73°; C5-N6-O7-H17 -177°; C4-C5-O8-C9 -58°; C5-O8-C9-C10 150°,10.6

**O=[N+]([O-])C/C(=N/O)c1ccc(Cl)cc1**

conformer,shape,ΔE (kJ/mol)
1,O1-N2-C4-C5 -42°; N2-C4-C5-N6 126°; C5-N6-O7-H17 -178°; C4-C5-C8-C9 -36°,0.0
2,O1-N2-C4-C5 -37°; N2-C4-C5-N6 123°; C5-N6-O7-H17 -177°; C4-C5-C8-C9 -39°,0.0
3,O1-N2-C4-C5 11°; N2-C4-C5-N6 -99°; C5-N6-O7-H17 -176°; C4-C5-C8-C9 135°,3.2
4,O1-N2-C4-C5 -28°; N2-C4-C5-N6 107°; C5-N6-O7-H17 177°; C4-C5-C8-C9 51°,3.4